Conformers, calculated (isolated molecules, atoms numbered as in the SMILES, hydrogens last, from a machine-learned potential, ±0.1 kcal/mol)

CO[C@H](C[C@@](C)(Sc1ccnnc1)[C@@H](C)Cl)Nc1cccc(C)c1

conformer: shape, relative energy (kcal/mol)
1: C1-O2-C3-C4 -168°; O2-C3-C4-C5 91°; C3-C4-C5-C6 -52°; C4-C5-S7-C8 53°; C5-S7-C8-C9 -72°, 0.00
2: C1-O2-C3-C4 -175°; O2-C3-C4-C5 102°; C3-C4-C5-C6 -53°; C4-C5-S7-C8 58°; C5-S7-C8-C9 -72°, 1.35
3: C1-O2-C3-C4 -163°; O2-C3-C4-C5 84°; C3-C4-C5-C6 -153°; C4-C5-S7-C8 180°; C5-S7-C8-C9 -97°, 2.52
4: C1-O2-C3-C4 -171°; O2-C3-C4-C5 -41°; C3-C4-C5-C6 73°; C4-C5-S7-C8 -77°; C5-S7-C8-C9 89°, 2.83
5: C1-O2-C3-C4 -172°; O2-C3-C4-C5 57°; C3-C4-C5-C6 39°; C4-C5-S7-C8 178°; C5-S7-C8-C9 82°, 3.11

CO[C@H](C[C@@H](C)c1cnoc1)c1ncc(Cl)[nH]1

1: C1-O2-C3-C4 -83°; O2-C3-C4-C5 177°; C3-C4-C5-C6 178°; C4-C5-C7-C8 -78°; O2-C3-C12-N13 -170°, 0.00
2: C1-O2-C3-C4 -72°; O2-C3-C4-C5 -41°; C3-C4-C5-C6 -179°; C4-C5-C7-C8 -58°; O2-C3-C12-N13 179°, 0.21
3: C1-O2-C3-C4 -166°; O2-C3-C4-C5 59°; C3-C4-C5-C6 60°; C4-C5-C7-C8 -63°; O2-C3-C12-N13 -145°, 1.21
4: C1-O2-C3-C4 -150°; O2-C3-C4-C5 85°; C3-C4-C5-C6 -174°; C4-C5-C7-C8 -61°; O2-C3-C12-N13 -163°, 1.38
5: C1-O2-C3-C4 60°; O2-C3-C4-C5 164°; C3-C4-C5-C6 -180°; C4-C5-C7-C8 -63°; O2-C3-C12-N13 133°, 1.71